**Electron affinities of radicals (calculated, isolated molecules, 298.15 K, machine-learned potential, ±0.5 kcal/mol)**

radical	anion	electron affinity (kcal/mol)
C[CH]C(=O)OCC1CC1	C[CH-]C(=O)OCC1CC1	35.5
[NH]c1cc2cccc(O)c2[nH]1	[NH-]c1cc2cccc(O)c2[nH]1	38.3
Nc1cc2cccc([O])c2[nH]1	Nc1cc2cccc([O-])c2[nH]1	46.2
NC1=Cc2cccc(O)c2[N]1	Nc1cc2cccc(O)c2[n-]1	52.8
[CH2]C(=O)c1c(C=C)cccc1C=C	C=Cc1cccc(C=C)c1C([CH2-])=O	53.2